# Calculated bond lengths and angles (gas phase, atoms numbered as in the SMILES, hydrogens last)

## CS(=O)(=O)[C@H](O)c1coc(F)n1

bond	length (Å)
C1-S2	1.763
S2=O3	1.433
S2=O4	1.437
S2-C5	1.823
C5-O6	1.389
C5-C7	1.491
C7:C8	1.347
C8:O9	1.380
O9:C10	1.329
C10-F11	1.296
C10:N12	1.278
N12:C7	1.398
C1-H13	1.085
C1-H14	1.087
C1-H15	1.086
C5-H16	1.090
O6-H17	0.966
C8-H18	1.072

angle	value (degrees)
C1-S2-O3	108.6
C1-S2-O4	109.1
C1-S2-C5	102.6
O3-S2-O4	120.5
O3-S2-C5	108.3
O4-S2-C5	106.3
S2-C5-O6	110.5
S2-C5-C7	106.9
O6-C5-C7	112.6
C5-C7-C8	131.5
C5-C7-N12	118.7
C8-C7-N12	109.6
C7-C8-O9	107.3
C8-O9-C10	103.3

## CSc1ncc(C/N=C\[C@]23CCC[C@H]2COCC3)nn1

bond	length (Å)
C1-S2	1.798
S2-C3	1.744
C3:N4	1.351
N4:C5	1.313
C5:C6	1.407
C6-C7	1.502
C7-N8	1.458
N8=C9	1.272
C9-C10	1.524
C10-C11	1.553
C11-C12	1.546
C12-C13	1.537
C13-C14	1.526
C14-C15	1.523
C15-O16	1.412
O16-C17	1.415
C17-C18	1.518
C6:N19	1.321
N19:N20	1.341
N20:C3	1.327
C14-C10	1.545
C18-C10	1.540
C1-H21	1.085
C1-H22	1.087
C1-H23	1.085
C5-H24	1.082
C7-H25	1.088
C7-H26	1.093
C9-H27	1.091
C11-H28	1.090
C11-H29	1.087
C12-H30	1.089
C12-H31	1.088
C13-H32	1.091
C13-H33	1.091
C14-H34	1.093
C15-H35	1.089
C15-H36	1.099
C17-H37	1.088
C17-H38	1.098
C18-H39	1.093
C18-H40	1.091

angle	value (degrees)
C1-S2-C3	100.7
S2-C3-N4	114.0
S2-C3-N20	119.4
N4-C3-N20	126.6
C3-N4-C5	114.6
N4-C5-C6	121.2
C5-C6-C7	122.1
C5-C6-N19	120.7
C7-C6-N19	117.2
C6-C7-N8	108.7
C7-N8-C9	121.2
N8-C9-C10	130.8
C9-C10-C11	111.2
C9-C10-C14	107.3

## CSc1ncc(C/N=C\[C@]23CCC[C@@H]2COCC3)nn1

bond	length (Å)
C1-S2	1.798
S2-C3	1.744
C3:N4	1.351
N4:C5	1.313
C5:C6	1.407
C6-C7	1.501
C7-N8	1.457
N8=C9	1.273
C9-C10	1.525
C10-C11	1.539
C11-C12	1.547
C12-C13	1.552
C13-C14	1.525
C14-C15	1.513
C15-O16	1.421
O16-C17	1.417
C17-C18	1.527
C6:N19	1.321
N19:N20	1.341
N20:C3	1.326
C14-C10	1.540
C18-C10	1.530
C1-H21	1.085
C1-H22	1.087
C1-H23	1.085
C5-H24	1.082
C7-H25	1.093
C7-H26	1.088
C9-H27	1.089
C11-H28	1.088
C11-H29	1.092
C12-H30	1.089
C12-H31	1.088
C13-H32	1.091
C13-H33	1.089
C14-H34	1.096
C15-H35	1.097
C15-H36	1.089
C17-H37	1.098
C17-H38	1.088
C18-H39	1.090
C18-H40	1.093

angle	value (degrees)
C1-S2-C3	100.8
S2-C3-N4	114.0
S2-C3-N20	119.5
N4-C3-N20	126.6
C3-N4-C5	114.6
N4-C5-C6	121.2
C5-C6-C7	122.2
C5-C6-N19	120.7
C7-C6-N19	117.2
C6-C7-N8	108.6
C7-N8-C9	121.0
N8-C9-C10	129.9
C9-C10-C11	109.5
C9-C10-C14	109.9

## COP(=O)(OC)O[C@H]1C[C@@H](CN)CO1

bond	length (Å)
C1-O2	1.433
O2-P3	1.567
P3=O4	1.458
P3-O5	1.580
O5-C6	1.437
P3-O7	1.579
O7-C8	1.440
C8-C9	1.514
C9-C10	1.540
C10-C11	1.520
C11-N12	1.463
C10-C13	1.540
C13-O14	1.434
O14-C8	1.391
C1-H15	1.084
C1-H16	1.088
C1-H17	1.088
C6-H18	1.087
C6-H19	1.085
C6-H20	1.087
C8-H21	1.086
C9-H22	1.088
C9-H23	1.088
C10-H24	1.089
C11-H25	1.097
C11-H26	1.090
N12-H27	1.011
N12-H28	1.012
C13-H29	1.086
C13-H30	1.095

angle	value (degrees)
C1-O2-P3	117.7
O2-P3-O4	118.3
O2-P3-O5	102.2
O2-P3-O7	97.9
O4-P3-O5	113.7
O4-P3-O7	115.4
O5-P3-O7	107.4
P3-O5-C6	119.3
P3-O7-C8	118.6
O7-C8-C9	107.0
O7-C8-O14	110.3
C9-C8-O14	105.6
C8-C9-C10	103.5
C9-C10-C11	112.7

## CCOc1cccc([C@H](Nc2nccnn2)B(O)O)c1OC

bond	length (Å)
C1-C2	1.508
C2-O3	1.423
O3-C4	1.358
C4:C5	1.393
C5:C6	1.392
C6:C7	1.386
C7:C8	1.394
C8-C9	1.510
C9-N10	1.464
N10-C11	1.365
C11:N12	1.341
N12:C13	1.324
C13:C14	1.389
C14:N15	1.333
N15:N16	1.317
C9-B17	1.595
B17-O18	1.356
B17-O19	1.361
C8:C20	1.395
C20-O21	1.370
O21-C22	1.433
C20:C4	1.403
N16:C11	1.349
C1-H23	1.088
C1-H24	1.089
C1-H25	1.088
C2-H26	1.093
C2-H27	1.093
C5-H28	1.079
C6-H29	1.080
C7-H30	1.081
C9-H31	1.092
N10-H32	1.011
C13-H33	1.083
C14-H34	1.079
O18-H35	0.961
O19-H36	0.959
C22-H37	1.089
C22-H38	1.086
C22-H39	1.085

angle	value (degrees)
C1-C2-O3	107.2
C2-O3-C4	117.4
O3-C4-C5	124.4
O3-C4-C20	116.5
C5-C4-C20	119.1
C4-C5-C6	120.3
C5-C6-C7	120.5
C6-C7-C8	119.9
C7-C8-C9	122.6
C7-C8-C20	119.7
C9-C8-C20	117.7
C8-C9-N10	112.2
C8-C9-B17	112.2
N10-C9-B17	109.7